Reaction enthalpies from bond strengths, computed (isolated molecules, 298.15 K, bond dissociation enthalpies in kJ/mol, from a machine-learned potential, ±2 kJ/mol)

CC(C)C1CC=CCC1 + hydrogen peroxide (OO) → 2-propanol (CC(C)O) + OC1CC=CCC1: ΔH -231.7 kJ/mol
  broken: C-C in CC(C)C1CC=CCC1 357.9, O-O in hydrogen peroxide (OO) 209.5
  formed: C-O in 2-propanol (CC(C)O) 398.9, C-O in OC1CC=CCC1 400.2

CCC1C=CCCC1c1ccco1 + chloromethane (CCl) → methane (C) + ClCCC1C=CCCC1c1ccco1: ΔH -19.6 kJ/mol
  broken: H-C in CCC1C=CCCC1c1ccco1 421.0, C-Cl in chloromethane (CCl) 349.7
  formed: H-C in methane (C) 438.0, C-Cl in ClCCC1C=CCCC1c1ccco1 352.3

CCC1CCC=CC1C + hydrogen fluoride (F) → CC1C=CCCC1CF + methane (C): ΔH 31.2 kJ/mol
  broken: C-C in CCC1CCC=CC1C 370.0, F-H in hydrogen fluoride (F) 570.3
  formed: C-F in CC1C=CCCC1CF 471.1, C-H in methane (C) 438.0